Effects of one substituent, calculated (gas phase, 298.15 K, ±0.6 kcal/mol):

Bond dissociation enthalpy

substituent: molecule | product | bond dissociation enthalpy (kcal/mol)
isopropyl: CC(C)c1cc[nH]n1 | CC(C)c1[c]c[nH]n1 + [H] | 120.2
amino: Nc1cc[nH]n1 | Nc1[c]c[nH]n1 + [H] | 120.8
mercapto: Sc1cc[nH]n1 | Sc1[c]c[nH]n1 + [H] | 121.4
ethynyl: C#Cc1cc[nH]n1 | C#Cc1[c]c[nH]n1 + [H] | 121.5
bromo: Brc1cc[nH]n1 | Brc1[c]c[nH]n1 + [H] | 122.1
formyl: O=Cc1cc[nH]n1 | O=Cc1[c]c[nH]n1 + [H] | 122.2
carbamoyl: NC(=O)c1cc[nH]n1 | NC(=O)c1[c]c[nH]n1 + [H] | 122.5
methylsulfonyl: CS(=O)(=O)c1cc[nH]n1 | CS(=O)(=O)c1[c]c[nH]n1 + [H] | 123.1

substituent: molecule | product | bond dissociation enthalpy (kcal/mol)
aminomethyl: NCc1cccc(NCCc2ccccc2)c1 | NCc1cccc(N[CH]Cc2ccccc2)c1 + [H] | 91.4
H: c1ccc(CCNc2ccccc2)cc1 | [CH](Cc1ccccc1)Nc1ccccc1 + [H] | 91.4
hydroxymethyl: OCc1cccc(NCCc2ccccc2)c1 | OCc1cccc(N[CH]Cc2ccccc2)c1 + [H] | 91.5
ethyl: CCc1cccc(NCCc2ccccc2)c1 | CCc1cccc(N[CH]Cc2ccccc2)c1 + [H] | 91.5
mercapto: Sc1cccc(NCCc2ccccc2)c1 | Sc1cccc(N[CH]Cc2ccccc2)c1 + [H] | 91.5
cyano: N#Cc1cccc(NCCc2ccccc2)c1 | N#Cc1cccc(N[CH]Cc2ccccc2)c1 + [H] | 91.6
isopropyl: CC(C)c1cccc(NCCc2ccccc2)c1 | CC(C)c1cccc(N[CH]Cc2ccccc2)c1 + [H] | 91.6
carboxy: O=C(O)c1cccc(NCCc2ccccc2)c1 | O=C(O)c1cccc(N[CH]Cc2ccccc2)c1 + [H] | 91.7

Imine formation with methylamine with CN

substituent: molecule | product | reaction enthalpy (kcal/mol)
H: COC(=O)CC=O | CN=CCC(=O)OC + O | -6.2
chloromethyl: COC(=O)CC(=O)CCl | CN=C(CCl)CC(=O)OC + O | -1.9
carboxymethyl: COC(=O)CC(=O)CC(=O)O | CN=C(CC(=O)O)CC(=O)OC + O | -1.8
4-(trifluoromethyl)phenyl: COC(=O)CC(=O)c1ccc(C(F)(F)F)cc1 | CN=C(CC(=O)OC)c1ccc(C(F)(F)F)cc1 + O | -1.7
allyl: C=CCC(=O)CC(=O)OC | C=CCC(CC(=O)OC)=NC + O | -1.6
methyl: COC(=O)CC(C)=O | CN=C(C)CC(=O)OC + O | -1.5
propargyl: C#CCC(=O)CC(=O)OC | C#CCC(CC(=O)OC)=NC + O | -0.8
phenyl: COC(=O)CC(=O)c1ccccc1 | CN=C(CC(=O)OC)c1ccccc1 + O | -0.6